# Acidities of CNc1[nH]cnc1OC1CCC(CC(=O)n2cccn2)O1 (calculated, gas phase, 298.15 K, ±0.03 eV)

ion formed: atom, deprotonation enthalpy (eV)
CNc1[nH]cnc1OC1CCC([CH-]C(=O)n2cccn2)O1: C, 14.868
CNc1[n-]cnc1OC1CCC(CC(=O)n2cccn2)O1: N, 15.036
C[N-]c1[nH]cnc1OC1CCC(CC(=O)n2cccn2)O1: N, 15.866